# Geometry (calculated, gas phase, Å, at the energy minimum)

## CO[C@@H]1CCC=C[C@H]1C#N, C8H11NO

Rotational constants (GHz): 1.555, 1.351, 0.779

21
C8H11NO
H -2.535 -1.240 -1.279
H -1.201 0.262 -0.153
H -1.760 -2.713 -1.899
H -1.256 -1.128 -2.512
C 0.845 0.763 1.777
N -1.788 -1.157 2.867
C -0.302 -0.368 -0.157
H 0.238 2.370 -0.824
H 0.988 0.850 2.845
H 1.951 2.093 -1.006
O -0.628 -1.667 -0.600
H 0.466 0.288 -2.054
C 0.198 -0.509 1.280
H 0.918 -1.333 1.295
C 0.774 0.283 -1.009
C 1.214 1.752 0.963
C 1.053 1.702 -0.527
C -0.910 -0.892 2.163
C -1.596 -1.675 -1.629
H 1.654 2.642 1.394
H 1.679 -0.324 -0.935

## CO[C@@H]1CCC=C[C@@H]1C(F)F, C8H12F2O

Rotational constants (GHz): 1.509, 0.942, 0.667

23
C8H12F2O
O 0.640 -0.522 1.072
H -0.061 -0.636 3.016
H 1.228 -1.766 2.546
C -1.442 -0.667 -0.183
H 1.136 1.318 -2.333
H -0.111 -2.220 -0.865
H -2.220 -0.029 -0.608
H -0.961 0.722 1.408
F 0.858 2.559 1.452
H 0.492 -0.878 -3.067
C -0.727 -1.426 -1.294
C 0.145 -0.517 -2.106
C -0.461 0.223 0.570
C 1.261 2.006 0.274
C 0.315 -1.280 2.215
H -1.456 -1.916 -1.941
H -0.666 2.043 -0.532
C 0.104 1.280 -0.373
H 2.123 1.376 0.471
H -0.433 -2.047 1.999
H -1.936 -1.357 0.501
F 1.657 3.038 -0.524
C 0.516 0.697 -1.698

## CO[C@@H]1CCC=C[C@@H]1C(N)=O, C8H13NO2

Rotational constants (GHz): 1.308, 1.125, 0.755

24
C8H13NO2
C -1.943 -1.747 0.893
C 1.364 2.044 0.299
O 2.483 -1.750 -0.105
H -2.230 -1.208 1.800
C -0.718 0.169 0.228
C 0.105 2.421 -0.423
H -2.779 -2.354 0.558
N 0.622 -1.838 -1.383
H -1.672 1.443 -1.193
H -0.527 3.023 0.236
C 0.679 -0.352 0.592
H -1.098 -2.401 1.122
H 0.346 3.059 -1.275
C -0.657 1.187 -0.893
H -0.373 -1.682 -1.406
H -1.110 0.665 1.127
H 2.571 0.596 1.220
C 1.344 -1.384 -0.330
H -0.154 0.745 -1.754
H 1.036 -2.573 -1.928
H 2.098 2.823 0.464
C 1.627 0.814 0.742
O -1.643 -0.843 -0.152
H 0.629 -0.856 1.561

## CO[C@@H]1CCC=C[C@@H]1CC(C)=O, C10H16O2

Rotational constants (GHz): 1.513, 0.687, 0.589

28
C10H16O2
C 0.401 0.386 -0.868
H -3.484 1.442 0.471
O -0.473 -1.423 0.521
H -2.805 -0.010 1.197
C 2.658 0.515 1.105
C 1.576 1.315 -0.998
H 1.580 1.974 -1.858
C 0.701 -0.710 0.162
H -0.851 -2.187 -1.381
H 3.399 2.063 -0.304
H 1.423 -1.409 -0.281
C -0.873 1.159 -0.512
C -3.205 0.406 0.273
H 0.634 0.610 1.847
H 1.425 -0.926 2.159
H 0.052 -3.260 -0.275
H 2.998 1.113 1.952
C 2.584 1.372 -0.125
C -0.742 -2.512 -0.345
H -1.680 -2.952 -0.019
H -0.933 2.053 -1.138
H 3.418 -0.259 0.960
O -2.275 -0.248 -1.820
C 1.314 -0.131 1.422
H -4.076 -0.157 -0.049
H 0.217 -0.079 -1.840
H -0.847 1.498 0.524
C -2.134 0.361 -0.781

## CO[C@@H]1CCC=C[C@H]1[SiH3], C7H14OSi

Rotational constants (GHz): 1.580, 1.241, 0.904

23
C7H14OSi
H -2.655 1.841 0.007
C 0.602 0.678 0.367
C -1.841 1.128 0.054
H 1.416 1.141 -0.201
C 1.525 -0.630 -2.250
H -1.174 -2.240 -0.117
H 1.452 1.991 2.629
C -1.027 -1.229 0.261
H -3.082 -0.587 0.316
H 2.542 -0.108 2.176
H 2.152 -1.474 -1.945
C 0.320 -0.712 -0.215
H 1.113 -1.410 0.085
H 2.054 0.299 -2.018
H -0.444 2.629 0.462
H -2.341 -0.461 -1.264
O 0.261 -0.692 -1.635
H -1.014 -1.279 1.352
Si 1.251 0.614 2.135
H 1.361 -0.676 -3.322
H 0.294 -0.076 3.024
C -2.159 -0.316 -0.197
C -0.605 1.570 0.297

## CO[C@@H]1CCC=C[C@@H]1c1ccc(F)cc1, C13H15FO

Rotational constants (GHz): 0.997, 0.396, 0.328

30
C13H15FO
H -1.568 -0.799 1.698
H 0.656 2.062 -0.827
H -2.836 2.133 -0.170
H 0.616 2.107 2.134
H -2.462 -2.572 -0.415
H 2.144 -1.683 0.596
C 1.335 1.224 -0.917
C -1.316 2.110 1.326
H -2.730 -0.413 -0.528
H -1.298 0.465 -1.049
O -0.611 -1.866 0.230
C 2.261 1.210 -1.957
C 2.181 -0.869 -0.114
C 3.131 0.143 -2.049
C -0.132 1.549 1.583
H -1.519 3.107 1.701
F 4.032 0.120 -3.049
H -2.022 -2.979 1.258
H -1.193 -3.765 -0.103
C -1.891 0.187 -0.176
H 2.313 2.010 -2.681
H -3.215 1.158 1.226
C -1.012 -0.621 0.766
C -2.403 1.431 0.545
C 0.253 0.167 1.132
C 1.276 0.188 0.012
H 3.815 -1.716 -1.248
C 3.114 -0.901 -1.142
H 0.716 -0.354 1.974
C -1.633 -2.835 0.245